**Calculated bond lengths and angles (isolated molecules, atoms numbered as in the SMILES, hydrogens last)**

**N#CCOC(=O)OC[SiH3]**

bond: length (Å)
N1#C2: 1.155
C2-C3: 1.468
C3-O4: 1.422
O4-C5: 1.346
C5=O6: 1.199
C5-O7: 1.326
O7-C8: 1.446
C8-Si9: 1.884

angle: value (degrees)
N1-C2-C3: 178.8
C2-C3-O4: 111.4
C3-O4-C5: 113.6
O4-C5-O6: 125.3
O4-C5-O7: 107.6
O6-C5-O7: 127.1
C5-O7-C8: 114.2
O7-C8-Si9: 107.4

**C/C=C(/c1ccc([N+](=O)[O-])cc1)C1CC1**

bond: length (Å)
C1-C2: 1.493
C2=C3: 1.343
C3-C4: 1.481
C4:C5: 1.400
C5:C6: 1.386
C6:C7: 1.386
C7-N8: 1.465
N8=O9: 1.223
N8-O10: 1.223
C7:C11: 1.386
C11:C12: 1.386
C3-C13: 1.496
C13-C14: 1.504
C14-C15: 1.500
C12:C4: 1.400
C15-C13: 1.505

angle: value (degrees)
C1-C2-C3: 126.3
C2-C3-C4: 120.2
C2-C3-C13: 122.4
C4-C3-C13: 117.3
C3-C4-C5: 120.1
C3-C4-C12: 121.6
C5-C4-C12: 118.3
C4-C5-C6: 121.3
C5-C6-C7: 118.6
C6-C7-N8: 119.0
C6-C7-C11: 122.0
N8-C7-C11: 119.0
C7-N8-O9: 117.7
C7-N8-O10: 117.7

**C/C=C(\c1ccc([N+](=O)[O-])cc1)C1CC1**

bond: length (Å)
C1-C2: 1.497
C2=C3: 1.341
C3-C4: 1.485
C4:C5: 1.398
C5:C6: 1.388
C6:C7: 1.385
C7-N8: 1.467
N8=O9: 1.222
N8-O10: 1.222
C7:C11: 1.386
C11:C12: 1.387
C3-C13: 1.490
C13-C14: 1.499
C14-C15: 1.502
C12:C4: 1.400
C15-C13: 1.513

angle: value (degrees)
C1-C2-C3: 127.3
C2-C3-C4: 122.7
C2-C3-C13: 122.7
C4-C3-C13: 114.6
C3-C4-C5: 120.9
C3-C4-C12: 120.4
C5-C4-C12: 118.6
C4-C5-C6: 121.1
C5-C6-C7: 118.5
C6-C7-N8: 119.0
C6-C7-C11: 122.1
N8-C7-C11: 118.9
C7-N8-O9: 117.7
C7-N8-O10: 117.6

**C=CC[C@@H](C=C)C[C@@H](C=C)SC**

bond: length (Å)
C1=C2: 1.332
C2-C3: 1.496
C3-C4: 1.535
C4-C5: 1.499
C5=C6: 1.332
C4-C7: 1.530
C7-C8: 1.523
C8-C9: 1.498
C9=C10: 1.333
C8-S11: 1.829
S11-C12: 1.800

angle: value (degrees)
C1-C2-C3: 124.8
C2-C3-C4: 113.0
C3-C4-C5: 110.9
C3-C4-C7: 109.6
C5-C4-C7: 111.0
C4-C5-C6: 124.8
C4-C7-C8: 114.4
C7-C8-C9: 114.7
C7-C8-S11: 113.4
C9-C8-S11: 108.7
C8-C9-C10: 126.0
C8-S11-C12: 100.6

**C=CC[C@@H](C=C)C[C@H](C=C)SC**

bond: length (Å)
C1=C2: 1.332
C2-C3: 1.495
C3-C4: 1.537
C4-C5: 1.498
C5=C6: 1.332
C4-C7: 1.532
C7-C8: 1.526
C8-C9: 1.493
C9=C10: 1.333
C8-S11: 1.822
S11-C12: 1.799

angle: value (degrees)
C1-C2-C3: 124.7
C2-C3-C4: 113.0
C3-C4-C5: 110.8
C3-C4-C7: 109.5
C5-C4-C7: 110.8
C4-C5-C6: 125.0
C4-C7-C8: 113.2
C7-C8-C9: 112.3
C7-C8-S11: 107.5
C9-C8-S11: 110.1
C8-C9-C10: 124.2
C8-S11-C12: 99.3

**CC(=O)O/C=C/C=C/C=C\[C@@H]1CO1**

bond: length (Å)
C1-C2: 1.496
C2=O3: 1.199
C2-O4: 1.364
O4-C5: 1.377
C5=C6: 1.336
C6-C7: 1.444
C7=C8: 1.348
C8-C9: 1.448
C9=C10: 1.345
C10-C11: 1.471
C11-C12: 1.467
C12-O13: 1.424
O13-C11: 1.439

angle: value (degrees)
C1-C2-O3: 126.3
C1-C2-O4: 110.1
O3-C2-O4: 123.6
C2-O4-C5: 116.9
O4-C5-C6: 119.5
C5-C6-C7: 121.8
C6-C7-C8: 123.9
C7-C8-C9: 122.6
C8-C9-C10: 126.5
C9-C10-C11: 125.9
C10-C11-C12: 120.4
C10-C11-O13: 115.2
C12-C11-O13: 58.7
C11-C12-O13: 59.7